## Conformers of O=CC1CCN(c2ccccc2)CC1, computed (isolated molecules, atoms numbered as in the SMILES, hydrogens last, machine-learned potential, ±0.4 kJ/mol)

conformer,shape,relative energy (kJ/mol)
1,O1-C2-C3-C4 152°; C5-N6-C7-C8 138°,0.00
2,O1-C2-C3-C4 -153°; C5-N6-C7-C8 165°,2.20
3,O1-C2-C3-C4 124°; C5-N6-C7-C8 12°,3.58
4,O1-C2-C3-C4 1°; C5-N6-C7-C8 23°,3.78
5,O1-C2-C3-C4 124°; C5-N6-C7-C8 1°,7.50